**Calculated reaction enthalpies from bond strengths (isolated molecules, 298.15 K, bond dissociation enthalpies in kcal/mol, ±0.5 kcal/mol)**

N=C(O)Cc1ccc(Cl)cc1 + chloromethane, CCl -> methane, C + N=C(O)Cc1ccc(Cl)c(Cl)c1; broken H-C in N=C(O)Cc1ccc(Cl)cc1 114.6, C-Cl in chloromethane, CCl 83.6; formed H-C in methane, C 104.7, C-Cl in N=C(O)Cc1ccc(Cl)c(Cl)c1 96.4; ΔH 198.2 - 201.1 = -2.9 kcal/mol

CC(C)(C)c1ccncc1Br + methane, C -> bromomethane, CBr + CC(C)(C)c1ccncc1; broken Br-C in CC(C)(C)c1ccncc1Br 77.3, C-H in methane, C 104.7; formed Br-C in bromomethane, CBr 70.2, C-H in CC(C)(C)c1ccncc1 112.0; ΔH 182.0 - 182.2 = -0.2 kcal/mol

N#Cc1ccc(Br)cc1 + hydrogen bromide, Br -> bromine, BrBr + benzonitrile, N#Cc1ccccc1; broken Br-C in N#Cc1ccc(Br)cc1 81.7, Br-H in hydrogen bromide, Br 87.2; formed Br-Br in bromine, BrBr 46.0, C-H in benzonitrile, N#Cc1ccccc1 113.2; ΔH 168.9 - 159.2 = 9.7 kcal/mol